Calculated conformers (gas phase, atoms numbered as in the SMILES, hydrogens last, ±0.1 kcal/mol):

C=C[C@]1(Br)[C@@H](C)C[C@H](F)CN1C(=O)NC(C)=O:

conformer	shape	relative energy (kcal/mol)
1	C1-C2-C3-Br4 20°; C10-N11-C12-O13 -35°; N11-C12-N14-C15 168°; C12-N14-C15-C16 -5°	0.00
2	C1-C2-C3-Br4 -163°; C10-N11-C12-O13 -44°; N11-C12-N14-C15 167°; C12-N14-C15-C16 -2°	0.90
3	C1-C2-C3-Br4 -150°; C10-N11-C12-O13 -21°; N11-C12-N14-C15 168°; C12-N14-C15-C16 -3°	1.86
4	C1-C2-C3-Br4 -156°; C10-N11-C12-O13 -49°; N11-C12-N14-C15 158°; C12-N14-C15-C16 177°	4.89

C=C[C@]1(Br)[C@@H](C)C[C@@H](F)CN1C(=O)NC(C)=O:

conformer	shape	relative energy (kcal/mol)
1	C1-C2-C3-Br4 19°; C10-N11-C12-O13 -37°; N11-C12-N14-C15 167°; C12-N14-C15-C16 -5°	0.00
2	C1-C2-C3-Br4 -150°; C10-N11-C12-O13 -19°; N11-C12-N14-C15 167°; C12-N14-C15-C16 -4°	1.83
3	C1-C2-C3-Br4 16°; C10-N11-C12-O13 -14°; N11-C12-N14-C15 169°; C12-N14-C15-C16 -4°	2.22
4	C1-C2-C3-Br4 180°; C10-N11-C12-O13 130°; N11-C12-N14-C15 172°; C12-N14-C15-C16 -7°	2.53

N/C=C\C=C\C=O:

conformer	shape	relative energy (kcal/mol)
1	H8-N1-C2-C3 20°; C2-C3-C4-C5 -179°; C4-C5-C6-O7 -180°	0.00
2	H8-N1-C2-C3 160°; C2-C3-C4-C5 21°; C4-C5-C6-O7 -180°	0.83
3	H8-N1-C2-C3 -160°; C2-C3-C4-C5 179°; C4-C5-C6-O7 -1°	1.27
4	H8-N1-C2-C3 -158°; C2-C3-C4-C5 -22°; C4-C5-C6-O7 -6°	3.00

c1cc2c(nn1)[C@H]1CCSC[C@@H]21:

conformer	shape	relative energy (kcal/mol)
1	differs in other angles	0.00
2	differs in other angles	0.16

Cc1ccc([C@H](Cl)CO)cc1:

conformer	shape	relative energy (kcal/mol)
1	C4-C5-C6-Cl7 -130°; C5-C6-C8-O9 -176°; C6-C8-O9-H20 -58°	0.00
2	C4-C5-C6-Cl7 -128°; C5-C6-C8-O9 -61°; C6-C8-O9-H20 62°	0.58
3	C4-C5-C6-Cl7 -83°; C5-C6-C8-O9 68°; C6-C8-O9-H20 55°	1.58
4	C4-C5-C6-Cl7 43°; C5-C6-C8-O9 57°; C6-C8-O9-H20 -61°	2.22
5	C4-C5-C6-Cl7 -128°; C5-C6-C8-O9 -64°; C6-C8-O9-H20 171°	2.77

CC(C)OC(=O)CCCO:

conformer	shape	relative energy (kcal/mol)
1	C1-C2-O4-C5 -82°; C2-O4-C5-O6 -3°; O4-C5-C7-C8 -164°; C5-C7-C8-C9 77°; C7-C8-C9-O10 -52°; hydrogen bond O10-H···O6 2.17 Å	0.00
2	C1-C2-O4-C5 -81°; C2-O4-C5-O6 1°; O4-C5-C7-C8 169°; C5-C7-C8-C9 -79°; C7-C8-C9-O10 52°; hydrogen bond O10-H···O6 2.13 Å	0.08
3	C1-C2-O4-C5 -82°; C2-O4-C5-O6 -4°; O4-C5-C7-C8 -96°; C5-C7-C8-C9 -69°; C7-C8-C9-O10 74°; hydrogen bond O10-H···O6 1.98 Å	0.30
4	C1-C2-O4-C5 80°; C2-O4-C5-O6 3°; O4-C5-C7-C8 -164°; C5-C7-C8-C9 -68°; C7-C8-C9-O10 88°; hydrogen bond O10-H···O6 1.87 Å	0.40
5	C1-C2-O4-C5 156°; C2-O4-C5-O6 1°; O4-C5-C7-C8 102°; C5-C7-C8-C9 69°; C7-C8-C9-O10 -75°; hydrogen bond O10-H···O6 1.96 Å	0.56